Heats of reaction, calculated (gas phase, 298.15 K, ±2 kJ/mol)

reaction	type	reaction enthalpy (kJ/mol)	Gibbs energy of reaction (kJ/mol)	log10 K
CC(=O)OCC(=O)Cl + water, O -> CC(=O)OCC(=O)O + hydrogen chloride, Cl	hydrolysis of the acyl chloride	-39	-36	6.4
CC(C)CC(=O)Cl + water, O -> CC(C)CC(=O)O + hydrogen chloride, Cl	hydrolysis of the acyl chloride	-38	-34	6.0